## Geometry of CC(C)[C@H](OC(=O)[C@@H]1CCCS[C@H]1Cl)S(=O)(=O)Nc1cn[nH]c1, C13H20ClN3O4S2 (computed, isolated molecules, Å, at the energy minimum)

43
C13H20ClN3O4S2
C 0.80 0.64 -0.05
C 2.71 0.39 1.47
C 4.77 1.83 1.43
O 0.43 -0.50 -0.65
H 5.85 1.86 1.59
H -2.24 -2.18 -1.60
H 4.32 2.56 2.11
N -2.20 0.07 1.67
H 4.71 -0.27 1.03
H 4.43 0.15 2.72
Cl 2.23 2.55 -2.00
C -1.19 -1.91 -1.68
O 0.03 1.45 0.41
C -3.34 0.60 1.02
C 2.30 0.75 0.03
C -0.34 -3.15 -1.39
H 0.72 -2.91 -1.46
S 4.53 2.37 -0.28
H -1.12 -2.14 -3.82
O -2.54 -2.24 0.87
O -0.34 -1.52 1.80
C -0.96 -0.80 -0.67
H -1.54 0.09 -0.92
H -4.96 -0.92 1.30
N -4.68 2.00 -0.15
H -2.69 2.57 0.17
N -5.34 0.89 0.23
H -0.54 -3.55 -0.40
H -0.57 -3.92 -2.12
H 2.21 1.08 2.15
C -3.45 1.82 0.33
C 2.74 2.16 -0.33
H 2.75 0.05 -0.68
C -4.59 0.02 0.94
H 2.32 -0.60 1.69
H -6.31 0.79 -0.03
H 2.25 2.89 0.31
C 4.21 0.44 1.69
C -0.92 -1.37 -3.08
S -1.51 -1.27 1.02
H -1.49 0.77 1.84
H 0.13 -1.07 -3.19
H -1.54 -0.51 -3.31

Rotational constants (GHz): 0.340, 0.121, 0.116